Calculated conformers (isolated molecules, atoms numbered as in the SMILES, hydrogens last, from a machine-learned potential, ±0.4 kJ/mol):

**O=C=C(Cc1ccncc1)C(F)(F)F**

conformer: shape | energy above the lowest (kJ/mol)
- 1: C2-C3-C4-C5 -6°; C3-C4-C5-C6 96°; C2-C3-C11-F12 -121° | 0.00
- 2: C2-C3-C4-C5 -111°; C3-C4-C5-C6 58°; C2-C3-C11-F12 -4° | 2.15
- 3: C2-C3-C4-C5 -107°; C3-C4-C5-C6 -122°; C2-C3-C11-F12 120° | 2.19

**O=C=C(Cc1ccncc1)OC(F)(F)F**

- 1: C2-C3-C4-C5 -2°; C3-C4-C5-C6 90°; C2-C3-O11-C12 89°; C3-O11-C12-F13 176° | 0.00
- 2: C2-C3-C4-C5 -118°; C3-C4-C5-C6 -104°; C2-C3-O11-C12 -94°; C3-O11-C12-F13 -176° | 1.52
- 3: C2-C3-C4-C5 -116°; C3-C4-C5-C6 -101°; C2-C3-O11-C12 -92°; C3-O11-C12-F13 -57° | 1.53
- 4: C2-C3-C4-C5 122°; C3-C4-C5-C6 102°; C2-C3-O11-C12 -73°; C3-O11-C12-F13 64° | 3.82

**O=C=C(Cc1ccncc1)c1ccccc1**

- 1: C2-C3-C4-C5 113°; C3-C4-C5-C6 -27°; C2-C3-C11-C12 0° | 0.00
- 2: C2-C3-C4-C5 2°; C3-C4-C5-C6 88°; C2-C3-C11-C12 -2° | 2.35

**O=C=C(Cl)CC(=O)O**

- 1: C2-C3-C5-C6 -107°; C3-C5-C6-O7 18°; C5-C6-O8-H11 -178° | 0.00
- 2: C2-C3-C5-C6 -115°; C3-C5-C6-O7 -134°; C5-C6-O8-H11 179° | 1.15
- 3: C2-C3-C5-C6 -106°; C3-C5-C6-O7 19°; C5-C6-O8-H11 4° | 23.30

**O=C=C(Cl)CC(F)F**

- 1: C2-C3-C5-C6 -106°; C3-C5-C6-F7 68° | 0.00
- 2: C2-C3-C5-C6 -105°; C3-C5-C6-F7 -66° | 4.90
- 3: C2-C3-C5-C6 -92°; C3-C5-C6-F7 -56° | 6.33

**O=C=C(Cl)CCF**

- 1: C2-C3-C5-C6 -109°; C3-C5-C6-F7 66° | 0.00
- 2: C2-C3-C5-C6 -106°; C3-C5-C6-F7 -67° | 7.78